**Enthalpies of isomers (computed, gas phase, 298.15 K)**

C10H20F3N3O2S (±0.3 kcal/mol)

isomer,enthalpy above the lowest of these (kcal/mol)
CCCN[C@@]1(OC(F)(F)F)N[C@@H](NO)CCCCS1,0.0
CCCN[C@@]1(OC(F)(F)F)N[C@H](NO)CCCCS1,0.9

C10H16N6O3 (±0.3 kcal/mol)

isomer,enthalpy above the lowest of these (kcal/mol)
O=C[C@@H]1N[C@H](OCCNO)C[C@@H]1/C=C/n1cnnn1,0.0
O=C[C@@H]1N[C@@H](OCCNO)C[C@@H]1/C=C\n1cnnn1,0.5
O=C[C@@H]1N[C@@H](OCCNO)C[C@H]1/C=C/n1cnnn1,1.3
O=C[C@@H]1N[C@@H](OCCNO)C[C@@H]1/C=C/n1cnnn1,1.9

C5H8ClNO (±0.18 kcal/mol)

isomer,enthalpy above the lowest of these (kcal/mol)
CN(/C=C/Cl)CC=O,0.0
CN(/C=C\Cl)CC=O,0.7

C13H16O4 (±0.7 kcal/mol)

isomer,enthalpy above the lowest of these (kcal/mol)
CC(C)(C)c1cccc(C(=O)OCC(=O)O)c1,0.0
CC(=O)CCOC(=O)OCc1ccc(C)cc1,15.0
COc1ccc(C(=O)CCC(=O)CCO)cc1,32.4
C=C(C)COC(=O)OCc1ccc(OC)cc1,40.2
O=C(OCOc1ccccc1)OCC1CCC1,43.7
COCC(=O)CCC(=O)c1ccc(OC)cc1,47.5

C6H10O (±0.3 kcal/mol)

isomer,enthalpy above the lowest of these (kcal/mol)
C=CCCC(C)=O,0.0
CCC/C=C/C=O,2.3
O/C=C\CC1CC1,21.7

C9H13F (±0.5 kcal/mol)

isomer,enthalpy above the lowest of these (kcal/mol)
C=C(C)C1=CCC[C@@H]1CF,0.0
CC#C[C@@H]1CC[C@H](CF)C1,17.6

C5H9NO2S (±0.19 kcal/mol)

isomer,enthalpy above the lowest of these (kcal/mol)
COC(=O)C/C=N/CS,0.0
COC(=O)C/C=N\CS,2.8

C10H8O4 (±0.6 kcal/mol)

isomer,enthalpy above the lowest of these (kcal/mol)
O=C(O)/C=C/c1cccc(C(=O)O)c1,0.0
O=Cc1cccc(C(=O)CC(=O)O)c1,13.0
O=CCC(=O)c1cccc(C(=O)O)c1,13.8
Cc1ccc(C(=O)C(=O)C(=O)O)cc1,22.1
O=CCOC(=O)c1cccc(C=O)c1,28.0
O=C(O)Cc1ccc(-c2ccco2)o1,34.3
CC(=O)C(=O)C(=O)Oc1ccccc1,35.0
COc1ccc(C(=O)C(=O)C=O)cc1,53.5